Isomers, computed (isolated molecules, 298.15 K)

C7H6O3 (±0.5 kcal/mol):

isomer: ΔH relative to the lowest isomer listed (kcal/mol)
- C#CC(=O)C(=O)CC(C)=O: 72.6
- O=C(c1ccco1)[C@H]1CO1: 66.5
- O=c1ccoc([C@H]2CO2)c1: 64.7
- C#C[C@H]1C[C@@H](C=O)OC1=O: 63.2
- O=C1C=CC(=O)C(CO)=C1: 40.1
- O=C1C=C(C2CC2)C(=O)O1: 31.5
- O=C(O)c1cccc(O)c1: 0.8
- O=C(O)c1ccc(O)cc1: 0.0

C6H6N2O3 (±0.2 kcal/mol):

- C=C(CO/C=C\C#N)[N+](=O)[O-]: 0.9
- C=C(CO/C=C/C#N)[N+](=O)[O-]: 0.0